Enthalpies of isomers, calculated (isolated molecules, 298.15 K):

C16H20F3N3 (±0.014 eV)

isomer,ΔH relative to the lowest isomer listed (eV)
C[C@H]1[C@@H]([C@H](C#N)Nc2ccccc2)[N@]1C(C)(C)CC(F)(F)F,0.000
C[C@H]1[C@H]([C@@H](C#N)Nc2ccccc2)[N@@]1C(C)(C)CC(F)(F)F,0.129
C[C@H]1[C@H]([C@H](C#N)Nc2ccccc2)[N@@]1C(C)(C)CC(F)(F)F,0.176
C[C@H]1[C@H]([C@@H](C#N)Nc2ccccc2)[N@]1C(C)(C)CC(F)(F)F,0.237

C8H17NO3Si (±0.01 eV)

isomer,ΔH relative to the lowest isomer listed (eV)
C[Si](C)(C)[C@H]1OCC[C@@H](/C=N\O)O1,0.000
C[Si](C)(C)[C@H]1OCC[C@@H](/C=N/O)O1,0.007
C[Si](C)(C)[C@H]1OCC[C@H](/C=N/O)O1,0.059
C[Si](C)(C)[C@H]1OCC[C@H](/C=N\O)O1,0.248

C13H14F3NS (±0.012 eV)

isomer,ΔH relative to the lowest isomer listed (eV)
C=C[C@H](N/C=C\SC)c1ccc(C(F)(F)F)cc1,0.000
C=C[C@H](N/C=C/SC)c1ccc(C(F)(F)F)cc1,0.071

C8H19NOSi (±0.02 eV)

isomer,ΔH relative to the lowest isomer listed (eV)
CC(=O)NCCC[Si](C)(C)C,0.000
C=CC[C@](N)(O)C[Si](C)(C)C,0.899
CN(C)CC(=O)C[Si](C)(C)C,0.959
C=CCC[C@](N)(O)[Si](C)(C)C,1.242
CO[C@H]1CNC[C@H]1[Si](C)(C)C,1.331
C[Si](C)(C)[C@](N)(O)CC1CC1,1.485
C/N=C(/COC)C[Si](C)(C)C,1.570
C[Si](C)(C)CC[C@H]1CNOC1,2.399

C10H16N2O3 (±0.011 eV)

isomer,ΔH relative to the lowest isomer listed (eV)
COC(=O)[C@H]1CC[C@@H]1C(=O)N1CCNC1,0.000
COC(=O)[C@H]1CC[C@H]1C(=O)N1CCNC1,0.009

C15H17N3O (±0.04 eV)

isomer,ΔH relative to the lowest isomer listed (eV)
Cc1c(N)ccc(CN)c1C(=O)Nc1ccccc1,0.000
O=C(Nc1ccc2ncccc2c1)C1CCNCC1,0.220
CC(C)(C)c1ccccc1NC(=O)c1ncccn1,0.526
Cc1ccc([C@H](O)c2cc3c(nn2)CCCC3)cn1,1.399
C[C@H]1Cc2cnncc2[C@@H](O)[C@H]1Nc1ccccc1,1.696
NN[C@@H]1C[C@H](C(=O)Nc2ccc3ccccc3c2)C1,1.758
Cc1cc(C)c2c(c1)NC[C@H]2COc1cccnn1,1.793
O=C(CC1CCCCC1)c1nccc2ccnnc12,1.834
c1cnc2ncc(CO[C@H]3CC[C@H]4N[C@H]4C3)cc2c1,2.148
O/N=C\[C@H]1CCCc2ccc3nccnc3c2CC1,2.267
O/N=C/[C@H](CCc1ncccn1)Cc1ccccc1,2.396
COc1nnc2c(n1)C[C@H]2CCCc1ccccc1,3.117

C10H9NO3S (±0.011 eV)

isomer,ΔH relative to the lowest isomer listed (eV)
CC(=O)[C@H]1C(=O)NC(=O)[C@@H]1c1cccs1,0.000
CC(=O)[C@H]1C(=O)NC(=O)[C@H]1c1cccs1,0.118

C6H15N3O2S (±0.01 eV)

isomer,ΔH relative to the lowest isomer listed (eV)
CS(=O)(=O)[C@H]1C[C@@H](NN)C[C@@H]1N,0.000
CS(=O)(=O)[C@H]1C[C@H](NN)C[C@@H]1N,0.035
CS(=O)(=O)[C@H]1C[C@H](NN)C[C@H]1N,0.044
CS(=O)(=O)[C@H]1C[C@@H](NN)C[C@H]1N,0.102